## Conformers (calculated, gas phase, atoms numbered as in the SMILES, hydrogens last, machine-learned potential, ±0.004 eV)

### C#CN1C[C@@H](N)[C@@H](C(=O)c2nnno2)[C@@H]2[C@@H]1N2C(C)=O

{"conformer": "1", "shape": "C4-C5-N6-H25 26°; C5-C7-C8-O9 117°; C7-C8-C10-N11 -12°; C16-N17-C18-C19 -139°", "relative_energy_ev": 0.000}
{"conformer": "2", "shape": "C4-C5-N6-H25 -85°; C5-C7-C8-O9 106°; C7-C8-C10-N11 -9°; C16-N17-C18-C19 56°", "relative_energy_ev": 0.042}
{"conformer": "3", "shape": "C4-C5-N6-H25 32°; C5-C7-C8-O9 117°; C7-C8-C10-N11 175°; C16-N17-C18-C19 -140°", "relative_energy_ev": 0.111}
{"conformer": "4", "shape": "C4-C5-N6-H25 -165°; C5-C7-C8-O9 108°; C7-C8-C10-N11 4°; C16-N17-C18-C19 -140°", "relative_energy_ev": 0.147}
{"conformer": "5", "shape": "C4-C5-N6-H25 -76°; C5-C7-C8-O9 106°; C7-C8-C10-N11 175°; C16-N17-C18-C19 56°", "relative_energy_ev": 0.148}

### O=C(O)[C@@H](Oc1ccccn1)[C@@]1(N(O)CO)CCSO1

{"conformer": "1", "shape": "O1-C2-O3-H21 -169°; O1-C2-C4-O5 -10°; C2-C4-O5-C6 -71°; C4-O5-C6-C7 174°; C2-C4-C12-N13 -177°; hydrogen bond O3-H···O20 2.02 Å; hydrogen bond O14-H···O20 2.17 Å", "relative_energy_ev": 0.000}
{"conformer": "2", "shape": "O1-C2-O3-H21 2°; O1-C2-C4-O5 162°; C2-C4-O5-C6 -72°; C4-O5-C6-C7 -176°; C2-C4-C12-N13 -83°", "relative_energy_ev": 0.012}
{"conformer": "3", "shape": "O1-C2-O3-H21 174°; O1-C2-C4-O5 149°; C2-C4-O5-C6 -75°; C4-O5-C6-C7 -177°; C2-C4-C12-N13 43°; hydrogen bond O16-H···O1 2.20 Å", "relative_energy_ev": 0.043}
{"conformer": "4", "shape": "O1-C2-O3-H21 1°; O1-C2-C4-O5 167°; C2-C4-O5-C6 -73°; C4-O5-C6-C7 -178°; C2-C4-C12-N13 -63°", "relative_energy_ev": 0.050}
{"conformer": "5", "shape": "O1-C2-O3-H21 -2°; O1-C2-C4-O5 158°; C2-C4-O5-C6 -70°; C4-O5-C6-C7 -175°; C2-C4-C12-N13 -44°", "relative_energy_ev": 0.088}